Computed positions (Å) and forces (eV/Å, ±0.009), one bond to hydrogen stretched or pressed. Atoms in the order of the SMILES, hydrogens last

| molecule | bond | relaxed length (Å) | length (Å) | force on H, away from its neighbour (eV/Å) | energy above the relaxed shape (eV) |
| --- | --- | --- | --- | --- | --- |
| C=C[C@H]1O[C@H]1N(C)C | C3–H12 | 1.085 | 1.410 | -4.509 | 0.999 |
| CC(=O)OC1=C[C@H]1C1CC1 | C1–H11 | 1.084 | 1.300 | -4.148 | 0.549 |
| c1csc([C@H]2CC[C@@H]([C@H]3CO3)C2)c1 | C10–H23 | 1.081 | 1.297 | -4.056 | 0.537 |
| C=CC[C@H]1C[C@@H]1/C=C/C1CC1 | C9–H23 | 1.082 | 0.953 | 6.548 | 0.373 |
| C=C(CO/C=C/C)[C@H]1CO1 | C3–H14 | 1.092 | 0.961 | 6.292 | 0.363 |
| CC(C)[C@H](O)[C@@H](O)C[S@](C)=O | C4–H19 | 1.094 | 0.963 | 6.136 | 0.351 |

**C=C[C@H]1O[C@H]1N(C)C**

atom x y z Fx Fy Fz
C1 0.379 -2.458 -2.035 0.010 -0.009 -0.047
C2 0.632 -1.504 -1.140 -0.191 -0.375 0.029
C3 0.025 -1.509 0.201 -2.061 -2.919 1.219
O4 0.878 -1.110 1.296 -0.117 -0.235 -0.284
C5 -0.199 -0.267 0.948 -0.282 -0.072 0.093
N6 0.147 0.986 0.373 -0.008 0.023 -0.037
C7 0.596 1.905 1.408 0.024 -0.011 0.022
C8 -0.991 1.525 -0.354 -0.005 0.012 -0.016
H9 0.817 -2.436 -3.022 0.005 0.022 -0.003
H10 -0.276 -3.287 -1.800 0.016 0.023 0.025
H11 1.289 -0.675 -1.362 -0.009 0.026 0.060
H12 -0.797 -2.615 0.500 2.602 3.533 -1.041
H13 -0.998 -0.247 1.697 0.017 0.002 -0.020
H14 1.435 1.461 1.939 -0.004 0.008 -0.005
H15 0.925 2.834 0.946 -0.004 -0.006 0.000
H16 -0.200 2.137 2.131 0.005 -0.003 -0.004
H17 -1.859 1.708 0.297 0.001 -0.005 0.004
H18 -0.707 2.470 -0.813 0.003 -0.010 0.005
H19 -1.285 0.830 -1.139 -0.002 -0.005 0.000

**CC(=O)OC1=C[C@H]1C1CC1**

atom x y z Fx Fy Fz
C1 1.739 -2.383 2.681 2.521 -2.558 0.269
C2 1.849 -1.694 1.359 0.236 -0.154 -0.106
O3 2.641 -1.916 0.494 -0.046 0.045 -0.002
O4 0.873 -0.723 1.258 -0.021 -0.039 0.073
C5 0.847 -0.028 0.101 0.009 0.021 -0.024
C6 1.313 0.227 -1.075 0.011 -0.014 0.008
C7 0.073 1.006 -0.608 -0.031 -0.025 -0.009
C8 -1.278 0.724 -1.184 0.032 0.038 0.012
C9 -2.461 1.506 -0.685 -0.018 0.013 0.018
C10 -1.918 1.762 -2.064 -0.012 -0.009 -0.012
H11 2.660 -3.297 2.766 -2.936 2.917 -0.275
H12 0.751 -2.831 2.777 0.113 -0.126 0.016
H13 1.852 -1.657 3.483 0.126 -0.093 0.039
H14 2.009 0.052 -1.871 -0.003 0.002 0.000
H15 0.202 2.050 -0.316 0.007 0.012 0.005
H16 -1.452 -0.311 -1.445 -0.007 -0.024 -0.011
H17 -3.409 1.000 -0.599 0.004 0.000 0.006
H18 -2.272 2.253 0.074 0.001 -0.016 -0.019
H19 -2.500 1.427 -2.909 0.009 0.005 0.011
H20 -1.366 2.677 -2.222 0.004 0.007 0.000

**c1csc([C@H]2CC[C@@H]([C@H]3CO3)C2)c1**

atom x y z Fx Fy Fz
C1 0.857 3.125 -2.814 -0.027 0.021 0.020
C2 -0.086 3.667 -1.991 0.034 -0.045 -0.005
S3 -0.472 2.611 -0.696 0.000 0.005 -0.009
C4 0.638 1.410 -1.249 0.010 0.017 -0.017
C5 0.826 0.119 -0.523 -0.002 -0.007 0.009
C6 1.257 0.235 0.942 0.011 -0.017 -0.005
C7 1.095 -1.196 1.447 -0.008 0.021 -0.019
C8 -0.219 -1.683 0.797 -0.012 -0.033 -0.003
C9 -1.367 -1.556 1.755 -0.090 0.133 0.000
C10 -2.485 -2.496 1.765 -3.081 1.171 1.459
O11 -1.463 -2.558 2.768 -0.242 -0.076 -0.129
C12 -0.429 -0.770 -0.435 0.019 0.006 0.012
C13 1.269 1.832 -2.386 0.002 -0.012 -0.005
H14 1.241 3.627 -3.689 -0.002 -0.006 0.004
H15 -0.572 4.624 -2.070 -0.011 0.019 0.000
H16 1.607 -0.431 -1.057 -0.003 -0.001 -0.005
H17 2.264 0.632 1.055 0.002 -0.004 0.000
H18 0.573 0.907 1.468 -0.005 0.014 0.004
H19 1.068 -1.281 2.532 -0.002 0.000 0.018
H20 1.931 -1.800 1.091 -0.002 -0.007 0.001
H21 -0.143 -2.733 0.514 0.006 0.009 -0.005
H22 -1.556 -0.550 2.124 -0.002 0.001 0.000
H23 -3.649 -2.117 2.195 3.613 -1.209 -1.393
H24 -2.480 -3.320 1.062 -0.187 -0.005 0.070
H25 -1.306 -0.136 -0.285 -0.008 0.005 0.004
H26 -0.596 -1.331 -1.352 -0.009 -0.007 -0.012
H27 2.006 1.231 -2.898 -0.004 0.006 0.005

**C=CC[C@H]1C[C@@H]1/C=C/C1CC1**

atom x y z Fx Fy Fz
C1 1.676 1.506 -2.262 0.017 0.038 0.003
C2 1.765 2.635 -1.560 0.010 -0.034 -0.021
C3 1.238 2.840 -0.169 -0.020 0.026 -0.009
C4 0.708 1.598 0.492 0.003 0.006 0.002
C5 -0.379 1.714 1.522 0.000 -0.004 0.003
C6 -0.674 1.126 0.157 -0.009 0.003 -0.012
C7 -1.023 -0.308 0.030 0.005 0.042 0.015
C8 -0.157 -1.322 -0.013 -0.073 0.025 0.058
C9 -0.519 -2.758 -0.065 -2.923 3.289 4.575
C10 -1.886 -3.246 0.311 0.031 0.028 0.080
C11 -0.722 -3.522 1.223 -0.071 0.076 0.037
H12 1.194 0.624 -1.863 -0.004 -0.009 0.006
H13 2.079 1.444 -3.262 0.000 0.002 0.001
H14 2.249 3.495 -2.011 -0.009 -0.006 0.001
H15 2.029 3.276 0.448 0.001 -0.001 0.006
H16 0.445 3.595 -0.202 0.010 -0.011 0.005
H17 1.447 0.829 0.672 -0.002 -0.006 0.005
H18 -0.362 1.023 2.351 0.004 -0.001 0.000
H19 -0.761 2.700 1.745 0.001 -0.001 0.000
H20 -1.230 1.782 -0.503 0.002 0.004 -0.004
H21 -2.085 -0.526 -0.015 0.002 -0.005 0.004
H22 0.908 -1.111 0.005 0.013 0.000 -0.001
H23 -0.080 -3.252 -0.751 3.008 -3.413 -4.709
H24 -2.613 -2.521 0.642 -0.006 -0.005 0.005
H25 -2.294 -4.073 -0.251 0.005 -0.002 -0.014
H26 -0.344 -4.530 1.284 0.013 -0.019 -0.012
H27 -0.668 -2.950 2.138 -0.008 -0.021 -0.025

**C=C(CO/C=C/C)[C@H]1CO1**

atom x y z Fx Fy Fz
C1 -2.364 0.393 1.630 0.015 -0.012 -0.019
C2 -1.240 0.728 0.998 0.048 0.122 -0.021
C3 -0.507 -0.232 0.115 2.514 5.434 -0.192
O4 0.833 -0.324 0.577 0.177 0.026 0.038
C5 1.651 -1.137 -0.142 -0.014 0.003 0.019
C6 1.342 -1.875 -1.210 0.018 0.020 0.030
C7 2.360 -2.730 -1.898 -0.001 -0.021 -0.021
C8 -0.658 2.091 1.094 -0.005 -0.017 0.015
C9 -1.280 3.225 0.402 -0.016 0.000 -0.024
O10 -1.408 3.062 1.814 0.001 0.010 0.012
H11 -2.886 1.115 2.240 0.000 -0.001 0.004
H12 -2.774 -0.603 1.540 -0.011 -0.012 0.003
H13 -0.499 0.124 -0.921 0.029 0.114 -0.018
H14 -0.926 -1.097 0.137 -2.724 -5.669 0.176
H15 2.650 -1.127 0.273 -0.003 -0.001 -0.007
H16 0.336 -1.876 -1.607 -0.019 -0.011 -0.008
H17 2.454 -2.461 -2.951 0.008 0.000 0.001
H18 3.340 -2.621 -1.436 -0.017 -0.004 0.005
H19 2.084 -3.785 -1.859 0.006 0.020 0.000
H20 0.411 2.131 1.267 -0.013 -0.004 -0.005
H21 -2.191 3.049 -0.158 0.011 0.006 0.010
H22 -0.673 4.065 0.090 -0.002 0.000 0.004

**CC(C)[C@H](O)[C@@H](O)C[S@](C)=O**

atom x y z Fx Fy Fz
C1 -2.810 -0.153 1.421 0.039 0.002 0.016
C2 -2.079 -0.266 0.089 -0.074 0.084 -0.091
C3 -2.713 0.655 -0.949 0.005 0.004 0.017
C4 -0.588 -0.009 0.290 -1.884 3.608 -4.165
O5 -0.405 1.327 0.733 -0.017 0.162 -0.025
C6 0.245 -0.239 -0.992 -0.068 0.094 -0.078
O7 0.274 0.924 -1.788 0.010 0.000 -0.006
C8 1.675 -0.713 -0.723 -0.011 0.010 0.006
S9 2.683 0.532 0.105 0.017 -0.007 -0.002
C10 4.150 -0.483 0.263 0.010 0.007 0.037
O11 2.142 0.673 1.495 -0.007 -0.012 -0.001
H12 -2.731 0.862 1.808 -0.003 -0.011 -0.003
H13 -3.865 -0.394 1.300 -0.007 -0.008 0.001
H14 -2.389 -0.832 2.164 -0.009 0.008 -0.002
H15 -2.163 -1.299 -0.264 0.003 -0.021 -0.010
H16 -2.241 0.560 -1.925 -0.002 -0.006 0.000
H17 -3.772 0.423 -1.053 -0.015 -0.001 -0.002
H18 -2.626 1.694 -0.632 0.002 -0.015 -0.004
H19 -0.271 -0.616 0.967 2.017 -3.847 4.334
H20 0.433 1.339 1.224 -0.003 -0.003 0.015
H21 -0.235 -1.031 -1.573 0.005 -0.012 -0.017
H22 0.074 1.650 -1.180 -0.002 -0.013 0.002
H23 1.689 -1.613 -0.104 0.009 -0.015 0.012
H24 2.171 -0.910 -1.676 0.000 -0.005 0.002
H25 4.537 -0.712 -0.727 0.009 -0.006 -0.018
H26 3.898 -1.389 0.810 -0.003 0.010 -0.002
H27 4.876 0.103 0.821 -0.018 -0.010 -0.016